# Conformers (computed, isolated molecules, atoms numbered as in the SMILES, hydrogens last, ±0.004 eV)

## C=C[C@H](CC(=O)O)N/C=C/C#N

| conformer | shape | ΔE (eV) |
| --- | --- | --- |
| 1 | C1-C2-C3-C4 -111°; C2-C3-C4-C5 -63°; C3-C4-C5-O6 -23°; C4-C5-O7-H19 177°; C2-C3-N8-C9 -73°; hydrogen bond N8-H···O6 2.13 Å | 0.000 |
| 2 | C1-C2-C3-C4 -110°; C2-C3-C4-C5 -61°; C3-C4-C5-O6 -11°; C4-C5-O7-H19 178°; C2-C3-N8-C9 -160° | 0.039 |
| 3 | C1-C2-C3-C4 -117°; C2-C3-C4-C5 -64°; C3-C4-C5-O6 -16°; C4-C5-O7-H19 178°; C2-C3-N8-C9 -75°; hydrogen bond N8-H···O6 2.18 Å | 0.043 |
| 4 | C1-C2-C3-C4 137°; C2-C3-C4-C5 -62°; C3-C4-C5-O6 -25°; C4-C5-O7-H19 177°; C2-C3-N8-C9 -159°; hydrogen bond N8-H···O6 2.28 Å | 0.047 |

## CCc1occc1/N=C/c1ccccc1

| conformer | shape | ΔE (eV) |
| --- | --- | --- |
| 1 | C1-C2-C3-O4 -66°; C6-C7-N8-C9 -1°; N8-C9-C10-C11 180° | 0.000 |
| 2 | C1-C2-C3-O4 55°; C6-C7-N8-C9 136°; N8-C9-C10-C11 -1° | 0.109 |
| 3 | C1-C2-C3-O4 -113°; C6-C7-N8-C9 -140°; N8-C9-C10-C11 1° | 0.155 |

## CCc1occc1/N=C\c1ccccc1

| conformer | shape | ΔE (eV) |
| --- | --- | --- |
| 1 | C1-C2-C3-O4 65°; C6-C7-N8-C9 -124°; N8-C9-C10-C11 -144° | 0.000 |
| 2 | C1-C2-C3-O4 78°; C6-C7-N8-C9 -40°; N8-C9-C10-C11 -35° | 0.022 |
| 3 | C1-C2-C3-O4 58°; C6-C7-N8-C9 34°; N8-C9-C10-C11 -143° | 0.025 |
| 4 | C1-C2-C3-O4 -50°; C6-C7-N8-C9 -128°; N8-C9-C10-C11 -148° | 0.027 |